Proton affinities, computed (gas phase, 298.15 K, from a machine-learned potential, ±0.4 kcal/mol)

O=[N+]([O-])C=CS

{"ion_formed": "O=[N+]([O-])C=C[SH2+]", "atom": "S", "proton_affinity_kcal_per_mol": 164.5}

BrC=CC1CO1

{"ion_formed": "BrC=CC1C[OH+]1", "atom": "O", "proton_affinity_kcal_per_mol": 190.9}

C#CC=CC#N

{"ion_formed": "C#CC=CC#[NH+]", "atom": "N", "proton_affinity_kcal_per_mol": 189.8}

C#CC=CC(=O)OC

{"ion_formed": "C#CC=CC(=[OH+])OC", "atom": "O", "proton_affinity_kcal_per_mol": 203.6}
{"ion_formed": "C#CC=CC(=O)[OH+]C", "atom": "O", "proton_affinity_kcal_per_mol": 182.1}